Reaction enthalpies from bond strengths, computed (gas phase, 298.15 K, bond dissociation enthalpies in kcal/mol, machine-learned potential, ±0.5 kcal/mol)

CSc1cocc1C + C (methane) -> CCc1cocc1SC + [H][H] (hydrogen); broken C-H in CSc1cocc1C 90.2, C-H in C (methane) 104.7; formed C-C in CCc1cocc1SC 78.2, H-H in [H][H] (hydrogen) 104.1; ΔH 194.9 - 182.3 = 12.6 kcal/mol